Enthalpies of isomers, calculated (isolated molecules, 298.15 K):

**C6H9N3OS (±0.9 kJ/mol)**

isomer: relative enthalpy (kJ/mol)
[N-]=[N+]=NC(=O)[C@H]1CCC[C@@H]1S: 0
[N-]=[N+]=NC(=O)[C@H]1CCC[C@H]1S: 2

**C10H10N2O (±2 kJ/mol)**

CC(=O)c1cc2cccc(N)c2[nH]1: 0
OCCc1cc2cccnc2cn1: 54

**C10H16F3NO2S (±1.1 kJ/mol)**

C=C[C@H]1C[C@H](O)C[C@H](OC(F)(F)F)N[C@H]1SC: 0
C=C[C@H]1C[C@@H](O)C[C@H](OC(F)(F)F)N[C@H]1SC: 3
C=C[C@H]1C[C@H](O)C[C@H](OC(F)(F)F)N[C@@H]1SC: 10
C=C[C@H]1C[C@H](O)C[C@@H](OC(F)(F)F)N[C@H]1SC: 15

**C7H15ClO2Si (±2 kJ/mol)**

C[Si](C)(C)[C@H](Cl)CCC(=O)O: 0
C[Si](C)(C)CC(=O)OCCCl: 28
CC(=O)OC[C@H](Cl)[Si](C)(C)C: 37